# Tautomers (computed, isolated molecules, 298.15 K, from a machine-learned potential, ±1.5 kJ/mol)

tautomer A: tautomer B, ΔH (A to B) (kJ/mol), ΔG (A to B) (kJ/mol)
N#Cc1cc(S)n[nH]1: N#CC1=NN=C(S)C1, 78, 79
N#Cc1cc(S)n[nH]1: N#Cc1cc(=S)[nH][nH]1, 61, 64
N#Cc1cc(S)n[nH]1: N#Cc1cc(S)[nH]n1, -4, -3
N#Cc1cc(S)n[nH]1: N#CC1=NNC(=S)C1, 41, 42
NCc1cc(F)[nH]n1: NCc1cc(F)n[nH]1, -20, -18
NCc1cc(S)n[nH]1: NCC1=NN=C(S)C1, 71, 70
NCc1cc(S)n[nH]1: NCc1cc(=S)[nH][nH]1, 44, 47
NCc1cc(S)n[nH]1: NCC1=NNC(=S)C1, 32, 32
NCc1cc(S)n[nH]1: NCc1cc(S)[nH]n1, 5, 4